Geometry (computed, gas phase, Å, at the energy minimum):

CN(C)c1ccc2ccc(S(C)(=O)=O)cc2n1, C12H14N2O2S:

31
CN(C)c1ccc2ccc(S(C)(=O)=O)cc2n1 C12H14N2O2S
C 2.77 3.50 -1.01
N 1.69 2.89 -0.26
C 0.63 3.77 0.20
C 1.38 1.58 -0.47
C 2.31 0.71 -1.12
C 2.00 -0.61 -1.27
C 0.76 -1.11 -0.78
C 0.37 -2.46 -0.91
C -0.84 -2.88 -0.43
C -1.69 -1.94 0.19
S -3.24 -2.48 0.84
C -2.83 -2.98 2.48
O -4.12 -1.35 0.93
O -3.64 -3.66 0.12
C -1.35 -0.62 0.32
C -0.10 -0.17 -0.17
N 0.21 1.15 -0.02
H 3.71 3.00 -0.82
H 2.58 3.51 -2.09
H 2.87 4.53 -0.68
H 0.10 3.31 1.03
H -0.10 3.99 -0.59
H 1.08 4.71 0.53
H 3.25 1.09 -1.50
H 2.69 -1.28 -1.77
H 1.04 -3.16 -1.39
H -1.17 -3.90 -0.53
H -2.46 -2.12 3.03
H -3.76 -3.35 2.92
H -2.09 -3.77 2.44
H -2.02 0.10 0.78

Rotational constants (GHz): 1.047, 0.211, 0.183

Cn1cc(S(=O)(=O)CNC(=O)N2CC[C@H]3NCS[C@@H]3C2)cn1, C12H19N5O3S2:

41
Cn1cc(S(=O)(=O)CNC(=O)N2CC[C@H]3NCS[C@@H]3C2)cn1 C12H19N5O3S2
C -0.14 1.22 3.30
N -0.99 0.60 2.31
C -1.27 -0.70 2.16
C -2.08 -0.80 1.05
S -2.77 -2.22 0.33
O -3.36 -1.80 -0.91
O -3.53 -2.96 1.29
C -1.36 -3.25 -0.09
N -0.44 -2.59 -0.97
C 0.70 -2.02 -0.43
O 1.03 -2.25 0.72
N 1.46 -1.24 -1.28
C 0.90 -0.63 -2.48
C 0.13 0.66 -2.16
C 1.06 1.58 -1.39
N 0.48 2.82 -0.92
C 1.51 3.48 -0.15
S 2.55 2.16 0.70
C 1.65 0.86 -0.17
C 2.42 -0.37 -0.60
C -2.24 0.52 0.59
N -1.58 1.37 1.36
H 0.14 0.46 4.03
H -0.69 2.02 3.80
H 0.75 1.63 2.82
H -0.86 -1.45 2.82
H -0.84 -3.53 0.82
H -1.81 -4.13 -0.56
H -0.82 -2.24 -1.83
H 1.74 -0.40 -3.13
H 0.29 -1.34 -3.03
H -0.20 1.14 -3.08
H -0.75 0.43 -1.56
H 1.91 1.85 -2.04
H -0.30 2.59 -0.30
H 1.08 4.14 0.60
H 2.17 4.04 -0.80
H 0.82 0.52 0.47
H 2.85 -0.91 0.24
H 3.21 -0.11 -1.30
H -2.82 0.86 -0.25

Rotational constants (GHz): 0.407, 0.209, 0.178

CC[C@H](Br)C(=O)O, C4H7BrO2:

14
CC[C@H](Br)C(=O)O C4H7BrO2
C 0.00 -0.14 -1.74
C 0.82 0.52 -0.63
C -0.00 0.66 0.63
Br 1.01 1.63 1.99
C -0.35 -0.67 1.26
O 0.30 -1.67 1.15
O -1.50 -0.60 1.96
H -0.31 -1.14 -1.46
H 0.60 -0.22 -2.65
H -0.89 0.44 -1.98
H 1.70 -0.07 -0.41
H 1.15 1.51 -0.94
H -0.90 1.25 0.48
H -1.63 -1.47 2.35

Rotational constants (GHz): 2.215, 1.270, 0.932

C=C(C)/C=C\OP(=O)(O)O, C5H9O4P:

19
C=C(C)/C=C\OP(=O)(O)O C5H9O4P
C -1.70 1.93 -1.96
C -1.12 1.12 -1.06
C -1.85 -0.06 -0.50
C 0.25 1.41 -0.65
C 1.02 0.79 0.24
O 0.57 -0.27 1.01
P 1.59 -1.41 1.42
O 2.91 -0.98 1.83
O 1.53 -2.36 0.16
O 0.75 -2.20 2.49
H -1.18 2.78 -2.37
H -2.72 1.76 -2.30
H -2.85 -0.13 -0.94
H -1.31 -0.99 -0.70
H -1.96 0.01 0.58
H 0.72 2.26 -1.14
H 2.04 1.10 0.46
H 2.35 -2.84 0.05
H 0.97 -1.92 3.38

Rotational constants (GHz): 2.652, 0.606, 0.557

C1CC([C@@H]2CC[C@H](C3CC3)CC2)C1, C13H22:

35
C1CC([C@@H]2CC[C@H](C3CC3)CC2)C1 C13H22
C 0.31 -1.96 3.91
C -0.79 -1.84 2.83
C 0.12 -0.83 2.09
C 0.16 -0.85 0.58
C 1.27 0.06 0.04
C 1.30 0.06 -1.49
C -0.04 0.46 -2.10
C -0.35 1.92 -1.88
C 0.23 2.93 -2.82
C -1.24 2.63 -2.85
C -1.15 -0.44 -1.55
C -1.19 -0.45 -0.02
C 1.32 -1.41 2.88
H 0.50 -2.95 4.33
H 0.15 -1.25 4.72
H -0.87 -2.77 2.25
H -1.78 -1.52 3.13
H -0.10 0.18 2.44
H 0.38 -1.87 0.26
H 1.11 1.07 0.41
H 2.23 -0.27 0.43
H 2.08 0.74 -1.85
H 1.56 -0.94 -1.84
H 0.01 0.31 -3.18
H -0.44 2.24 -0.85
H 0.83 2.56 -3.64
H 0.54 3.89 -2.43
H -1.93 3.38 -2.48
H -1.61 2.05 -3.69
H -0.98 -1.47 -1.90
H -2.12 -0.13 -1.95
H -1.46 0.55 0.35
H -1.96 -1.13 0.33
H 1.79 -2.22 2.31
H 2.09 -0.72 3.23

Rotational constants (GHz): 2.007, 0.368, 0.351

C1CC([C@@H]2CC[C@@H](C3CC3)CC2)C1, C13H22:

35
C1CC([C@@H]2CC[C@@H](C3CC3)CC2)C1 C13H22
C 1.41 -3.24 -2.91
C 1.88 -1.82 -2.52
C 0.97 -1.91 -1.28
C 0.24 -0.68 -0.80
C 1.21 0.39 -0.31
C 0.48 1.64 0.18
C -0.54 1.30 1.27
C -1.27 2.54 1.73
C -0.64 3.43 2.76
C -1.83 2.58 3.12
C -1.51 0.23 0.77
C -0.78 -1.01 0.29
C 0.18 -3.03 -2.01
H 2.07 -4.00 -2.49
H 1.24 -3.46 -3.96
H 2.95 -1.66 -2.37
H 1.50 -1.08 -3.22
H 1.53 -2.35 -0.44
H -0.31 -0.27 -1.66
H 1.80 -0.03 0.52
H 1.92 0.65 -1.10
H 1.19 2.38 0.55
H -0.05 2.10 -0.66
H 0.00 0.90 2.13
H -1.86 3.03 0.97
H -0.78 4.49 2.68
H 0.32 3.13 3.15
H -2.78 3.08 3.28
H -1.66 1.72 3.76
H -2.21 -0.02 1.57
H -2.10 0.65 -0.05
H -0.25 -1.47 1.13
H -1.49 -1.75 -0.08
H -0.65 -2.59 -2.57
H -0.18 -3.87 -1.42

Rotational constants (GHz): 2.620, 0.327, 0.302